A relaxed molecule, calculated positions (Å). Atoms in the order of the SMILES, hydrogens last

# C#C[C@@H]1C(=O)OC[C@@H]1CO

atom,x (Å),y (Å),z (Å)
C1,0.62,1.10,-2.62
C2,0.77,0.88,-1.45
C3,0.90,0.58,-0.03
C4,1.60,-0.76,0.23
O5,2.48,-1.25,-0.40
O6,1.09,-1.30,1.36
C7,-0.01,-0.53,1.86
C8,-0.41,0.46,0.76
C9,-1.57,-0.05,-0.09
O10,-1.27,-1.29,-0.70
H11,0.52,1.31,-3.66
H12,1.54,1.34,0.44
H13,0.31,-0.03,2.77
H14,-0.81,-1.24,2.09
H15,-0.70,1.42,1.20
H16,-2.43,-0.22,0.56
H17,-1.84,0.70,-0.83
H18,-0.76,-1.12,-1.50